Calculated positions (Å), relaxed molecules. Atoms in the order of the SMILES, hydrogens last

NC(=O)[C@H](O)/C=C/C(=O)B(O)O:

20
NC(=O)[C@H](O)/C=C/C(=O)B(O)O
N 3.256 0.992 0.412
C 2.560 -0.050 -0.080
O 2.755 -1.215 0.205
C 1.436 0.321 -1.051
O 1.502 1.703 -1.337
C 0.134 -0.122 -0.456
C -0.877 0.709 -0.180
C -2.148 0.266 0.411
O -3.010 1.105 0.678
B -2.557 -1.256 0.764
O -3.766 -1.414 1.343
O -1.755 -2.312 0.491
H 4.005 0.807 1.053
H 3.058 1.924 0.101
H 1.630 -0.274 -1.949
H 0.843 1.910 -2.002
H 0.059 -1.181 -0.246
H -0.799 1.775 -0.358
H -4.176 -0.544 1.435
H -2.149 -3.146 0.761

CSC(=O)CC(=O)c1ccc(Cl)cc1:

23
CSC(=O)CC(=O)c1ccc(Cl)cc1
C 1.268 2.154 -3.020
S 1.497 0.430 -2.564
C -0.172 0.051 -2.139
O -1.073 0.851 -2.223
C -0.360 -1.372 -1.644
C 0.396 -1.644 -0.349
O 1.326 -2.421 -0.343
C -0.035 -0.940 0.890
C -1.146 -0.096 0.924
C -1.511 0.537 2.106
C -0.757 0.320 3.250
Cl -1.207 1.101 4.723
C 0.356 -0.517 3.237
C 0.711 -1.143 2.054
H 2.252 2.539 -3.275
H 0.604 2.229 -3.875
H 0.853 2.706 -2.183
H 0.030 -2.069 -2.383
H -1.429 -1.532 -1.515
H -1.731 0.088 0.034
H -2.368 1.192 2.143
H 0.926 -0.668 4.142
H 1.569 -1.798 2.011